Distorted molecules: calculated positions (Å) and forces (eV/Å, ±0.009); atoms in the order of the SMILES, hydrogens last

NC(=O)[C@@H](O)/C=C\[C@@H]1CO1

Energy above the relaxed shape: 1.476 eV

atom x y z Fx Fy Fz
N1 -2.155 0.178 0.464 -0.684 -2.784 2.563
C2 -1.403 -0.707 1.322 -0.791 5.201 -4.743
O3 -1.833 -1.425 2.120 -2.510 -3.350 3.464
C4 0.041 -0.558 1.177 2.371 4.051 -1.051
O5 0.727 -1.088 2.230 -1.023 -1.747 2.231
C6 0.547 -1.166 -0.043 1.120 -2.974 -4.509
C7 0.796 -0.760 -1.340 -1.905 4.852 4.633
C8 0.679 0.733 -1.741 0.083 -1.237 1.228
C9 1.376 1.793 -1.027 -1.749 1.076 -1.070
O10 -0.136 1.631 -0.896 2.235 -0.220 -1.241
H11 -3.199 0.097 0.634 2.162 0.628 -0.810
H12 -1.633 0.826 -0.115 -0.580 0.018 0.108
H13 0.282 0.592 1.110 -0.646 -1.986 0.308
H14 0.024 -1.640 2.704 1.372 0.890 -0.583
H15 0.715 -2.277 0.006 -0.226 1.040 0.570
H16 1.152 -1.288 -2.115 1.113 -2.553 -2.125
H17 0.615 0.888 -2.797 -0.512 0.161 -0.507
H18 1.686 2.697 -1.587 -0.404 -0.635 0.463
H19 1.887 1.618 -0.129 0.576 -0.432 1.073

COc1ccc(C[C@@H](Cl)[C@H]2CO2)cc1

Energy above the relaxed shape: 4.712 eV

atom x y z Fx Fy Fz
C1 -2.344 0.898 -3.581 -8.556 1.165 7.093
O2 -2.383 -0.173 -2.593 2.694 -0.342 0.163
C3 -1.117 -0.305 -1.834 -5.597 -1.016 -1.838
C4 -0.187 0.613 -1.758 0.251 4.753 -2.414
C5 0.875 0.525 -0.933 -0.969 -5.974 2.718
C6 0.928 -0.715 -0.140 -1.060 3.917 -2.553
C7 2.010 -0.751 0.814 2.320 -4.799 3.659
C8 1.604 -0.710 2.435 -0.574 3.629 -2.818
Cl9 2.874 -1.031 3.609 0.096 -0.242 -0.455
C10 1.151 0.796 2.561 -3.354 -3.902 1.672
C11 -0.305 1.145 2.523 0.694 2.336 -4.241
O12 0.247 1.051 3.699 1.357 -0.784 3.626
C13 -0.154 -1.634 -0.333 11.214 -3.937 11.023
C14 -1.122 -1.405 -1.013 -10.788 -0.774 -8.048
H15 -2.546 1.802 -2.880 0.987 -0.645 -1.646
H16 -3.298 0.878 -4.135 0.892 -0.606 -0.227
H17 -1.522 0.897 -4.028 6.657 0.263 -4.252
H18 -0.383 1.546 -2.315 0.442 -0.499 0.255
H19 1.524 1.240 -0.646 2.020 2.476 0.179
H20 2.886 -0.099 0.678 -0.627 -0.122 -0.288
H21 2.397 -1.873 0.818 -0.095 2.063 -0.348
H22 0.785 -1.399 2.540 -0.282 -0.066 0.444
H23 1.815 1.550 2.589 2.593 2.114 -0.602
H24 -0.543 2.150 2.129 0.030 -0.264 0.379
H25 -0.951 0.440 2.123 -1.329 -1.669 -0.182
H26 -0.088 -2.515 0.483 -0.335 1.547 -2.243
H27 -1.962 -2.163 -1.258 1.319 1.380 0.943

C=C[C@@H](O)N/C=C/C(=C)C

Energy above the relaxed shape: 1.543 eV

atom x y z Fx Fy Fz
C1 -3.772 1.766 1.152 3.999 -0.916 0.745
C2 -2.848 1.607 0.165 -1.610 -0.053 2.569
C3 -1.463 1.059 0.292 -0.757 2.660 0.906
O4 -1.225 0.889 1.655 3.285 -1.220 1.603
N5 -1.394 -0.094 -0.443 2.393 -2.756 -1.708
C6 -0.080 -0.720 -0.569 0.549 2.073 0.969
C7 1.165 -0.121 -0.276 -2.890 -1.028 0.026
C8 2.445 -0.871 -0.402 -3.316 2.958 -0.657
C9 3.513 -0.160 -0.133 3.198 -2.186 -0.337
C10 2.361 -2.167 -1.016 4.396 -2.997 5.648
H11 -3.418 1.575 2.179 -0.381 -0.048 -0.590
H12 -4.692 2.223 1.076 -1.848 0.671 -0.718
H13 -3.134 1.823 -0.796 -0.493 0.546 -2.333
H14 -0.817 1.878 -0.119 -0.013 -0.910 0.100
H15 -0.270 0.486 1.803 -2.974 1.215 -0.706
H16 -2.176 -0.733 -0.286 0.656 0.225 -0.073
H17 -0.115 -1.734 -0.912 -0.082 -0.273 -0.148
H18 1.166 0.914 0.134 0.212 -0.862 -0.425
H19 4.482 -0.734 -0.283 -0.887 1.342 0.346
H20 3.478 0.837 0.205 0.134 0.773 0.393
H21 3.429 -2.588 -1.028 -1.407 0.443 -0.512
H22 1.875 -2.866 -0.288 0.069 0.411 -0.515
H23 1.903 -2.293 -1.869 -2.232 -0.068 -4.580

CC#CCCCC(F)(F)F

Energy above the relaxed shape: 5.424 eV

atom x y z Fx Fy Fz
C1 -3.302 0.464 -1.122 -7.528 6.675 -4.161
C2 -2.227 -0.204 -0.881 14.405 -9.811 5.579
C3 -1.169 -0.996 -0.501 -13.563 9.378 -5.092
C4 -0.200 -1.589 0.157 4.758 -3.190 4.658
C5 0.837 -0.710 0.847 5.057 -1.534 0.371
C6 1.528 0.392 -0.013 -3.630 -6.598 -1.113
C7 2.403 1.230 0.608 1.360 -2.099 10.377
F8 1.909 2.066 1.706 0.094 -2.101 -1.694
F9 2.917 1.981 -0.121 4.517 7.316 -6.931
F10 3.512 0.531 1.216 -1.815 0.303 -0.285
H11 -3.047 1.664 -1.421 -0.681 -2.879 0.997
H12 -4.199 0.501 -0.376 1.767 -0.306 -1.190
H13 -3.657 0.092 -2.160 -0.300 0.653 1.498
H14 -0.500 -2.365 0.955 0.030 1.014 -1.299
H15 0.315 -2.091 -0.587 1.564 -1.834 -1.226
H16 1.840 -1.352 1.344 -3.015 1.155 -1.663
H17 0.509 -0.276 1.709 -1.535 1.278 2.198
H18 0.717 0.907 -0.390 -1.352 1.556 -1.314
H19 2.042 -0.198 -0.807 -0.131 1.023 0.294

COCc1cc(C(=O)O)n[nH]1

Energy above the relaxed shape: 0.239 eV

atom x y z Fx Fy Fz
C1 -0.315 0.872 3.472 0.016 -0.053 0.092
O2 -0.097 0.193 2.253 -0.678 0.599 -0.425
C3 -0.427 1.056 1.146 5.502 -1.794 -0.225
C4 -0.073 0.235 -0.089 -0.710 0.572 0.318
C5 -0.157 0.534 -1.431 0.031 -0.024 -0.036
C6 0.233 -0.654 -2.072 0.014 0.016 -0.055
C7 0.333 -0.923 -3.524 0.007 0.013 -0.003
O8 0.084 -0.104 -4.366 -0.002 -0.006 0.004
O9 0.727 -2.169 -3.833 -0.001 -0.003 -0.003
N10 0.534 -1.616 -1.202 0.048 0.028 0.040
N11 0.339 -1.050 -0.008 -0.044 0.057 0.109
H12 0.355 1.731 3.563 -0.006 0.007 0.001
H13 -0.110 0.169 4.273 0.001 0.003 0.024
H14 -1.349 1.217 3.547 0.002 -0.001 0.041
H15 0.305 1.909 1.179 -0.903 -0.360 -0.041
H16 -1.382 1.376 1.151 -3.267 0.979 0.121
H17 -0.450 1.457 -1.896 -0.006 -0.015 0.011
H18 0.870 -2.647 -3.004 0.006 -0.007 0.006
H19 0.496 -1.562 0.841 -0.007 -0.014 0.021

O=C(/C=C\[C@@H]1CO1)OCB(O)O

Energy above the relaxed shape: 4.653 eV

atom x y z Fx Fy Fz
O1 -1.613 -2.227 1.475 1.802 5.218 -2.889
C2 -1.254 -1.190 0.715 -5.926 -8.790 -0.650
C3 -1.950 -1.055 -0.681 -4.682 -5.694 7.125
C4 -1.835 -0.057 -1.417 -0.687 2.975 -8.221
C5 -0.646 0.805 -1.553 -4.330 2.233 6.286
C6 0.030 1.123 -2.679 2.339 2.464 -3.236
O7 0.602 0.270 -1.645 1.964 -0.460 -0.601
O8 -0.337 -0.398 0.826 4.048 2.878 2.622
C9 0.500 -0.557 2.067 0.675 -1.402 -0.142
B10 1.910 0.340 1.755 -8.356 -5.687 5.191
O11 2.517 0.417 2.850 6.400 2.262 4.395
O12 2.210 0.745 0.675 0.789 3.358 -12.424
H13 -3.049 -1.652 -0.635 3.434 1.249 -0.475
H14 -2.547 -0.133 -2.423 1.654 0.802 2.621
H15 -0.705 1.660 -0.760 0.114 -1.344 -1.282
H16 -0.197 0.651 -3.602 0.074 -0.589 -0.579
H17 0.406 2.174 -2.776 0.058 -1.266 0.140
H18 -0.133 -0.293 2.980 0.885 -0.236 -1.375
H19 0.727 -1.737 2.141 -0.522 2.710 -0.109
H20 3.403 0.889 2.648 -1.865 -1.084 1.038
H21 1.554 0.588 -0.168 2.131 0.402 2.566